# Bond lengths and angles, calculated (isolated molecules, atoms numbered as in the SMILES, hydrogens last)

## C(#C[C@@]12CCC[C@@H]1CCC2)c1nc(O[C@]23CC[C@H]2CCCN3)c[nH]1

{"bond": "C1#C2", "length_angstrom": 1.211}
{"bond": "C2-C3", "length_angstrom": 1.458}
{"bond": "C3-C4", "length_angstrom": 1.548}
{"bond": "C4-C5", "length_angstrom": 1.523}
{"bond": "C5-C6", "length_angstrom": 1.526}
{"bond": "C6-C7", "length_angstrom": 1.537}
{"bond": "C7-C8", "length_angstrom": 1.533}
{"bond": "C8-C9", "length_angstrom": 1.529}
{"bond": "C9-C10", "length_angstrom": 1.526}
{"bond": "C1-C11", "length_angstrom": 1.417}
{"bond": "C11:N12", "length_angstrom": 1.327}
{"bond": "N12:C13", "length_angstrom": 1.363}
{"bond": "C13-O14", "length_angstrom": 1.344}
{"bond": "O14-C15", "length_angstrom": 1.446}
{"bond": "C15-C16", "length_angstrom": 1.537}
{"bond": "C16-C17", "length_angstrom": 1.550}
{"bond": "C17-C18", "length_angstrom": 1.549}
{"bond": "C18-C19", "length_angstrom": 1.519}
{"bond": "C19-C20", "length_angstrom": 1.527}
{"bond": "C20-C21", "length_angstrom": 1.521}
{"bond": "C21-N22", "length_angstrom": 1.456}
{"bond": "C13:C23", "length_angstrom": 1.374}
{"bond": "C23:N24", "length_angstrom": 1.377}
{"bond": "C7-C3", "length_angstrom": 1.578}
{"bond": "N24:C11", "length_angstrom": 1.356}
{"bond": "C10-C3", "length_angstrom": 1.544}
{"bond": "C18-C15", "length_angstrom": 1.534}
{"bond": "N22-C15", "length_angstrom": 1.424}

{"angle": "C2-C1-C11", "value_degrees": 179.4}
{"angle": "C1-C2-C3", "value_degrees": 178.3}
{"angle": "C2-C3-C4", "value_degrees": 109.7}
{"angle": "C2-C3-C7", "value_degrees": 111.9}
{"angle": "C2-C3-C10", "value_degrees": 112.5}
{"angle": "C4-C3-C7", "value_degrees": 104.4}
{"angle": "C4-C3-C10", "value_degrees": 112.9}
{"angle": "C7-C3-C10", "value_degrees": 105.1}
{"angle": "C3-C4-C5", "value_degrees": 104.2}
{"angle": "C4-C5-C6", "value_degrees": 102.1}
{"angle": "C5-C6-C7", "value_degrees": 104.8}
{"angle": "C6-C7-C8", "value_degrees": 114.5}
{"angle": "C6-C7-C3", "value_degrees": 105.3}
{"angle": "C8-C7-C3", "value_degrees": 105.3}

## C(#C[C@]12CCCC[C@@]13CCCCC[C@H]32)c1nnn[nH]1

{"bond": "C1#C2", "length_angstrom": 1.211}
{"bond": "C2-C3", "length_angstrom": 1.446}
{"bond": "C3-C4", "length_angstrom": 1.519}
{"bond": "C4-C5", "length_angstrom": 1.561}
{"bond": "C5-C6", "length_angstrom": 1.564}
{"bond": "C6-C7", "length_angstrom": 1.565}
{"bond": "C7-C8", "length_angstrom": 1.508}
{"bond": "C8-C9", "length_angstrom": 1.527}
{"bond": "C9-C10", "length_angstrom": 1.536}
{"bond": "C10-C11", "length_angstrom": 1.527}
{"bond": "C11-C12", "length_angstrom": 1.526}
{"bond": "C12-C13", "length_angstrom": 1.530}
{"bond": "C13-C14", "length_angstrom": 1.510}
{"bond": "C1-C15", "length_angstrom": 1.412}
{"bond": "C15:N16", "length_angstrom": 1.322}
{"bond": "N16:N17", "length_angstrom": 1.356}
{"bond": "N17:N18", "length_angstrom": 1.291}
{"bond": "N18:N19", "length_angstrom": 1.340}
{"bond": "C8-C3", "length_angstrom": 1.544}
{"bond": "N19:C15", "length_angstrom": 1.347}
{"bond": "C14-C3", "length_angstrom": 1.539}
{"bond": "C14-C8", "length_angstrom": 1.498}

{"angle": "C2-C1-C15", "value_degrees": 178.4}
{"angle": "C1-C2-C3", "value_degrees": 176.2}
{"angle": "C2-C3-C4", "value_degrees": 109.2}
{"angle": "C2-C3-C8", "value_degrees": 116.4}
{"angle": "C2-C3-C14", "value_degrees": 107.8}
{"angle": "C4-C3-C8", "value_degrees": 107.4}
{"angle": "C4-C3-C14", "value_degrees": 142.7}
{"angle": "C8-C3-C14", "value_degrees": 58.1}
{"angle": "C3-C4-C5", "value_degrees": 102.2}
{"angle": "C4-C5-C6", "value_degrees": 118.3}
{"angle": "C5-C6-C7", "value_degrees": 118.4}
{"angle": "C6-C7-C8", "value_degrees": 104.2}
{"angle": "C7-C8-C9", "value_degrees": 111.3}
{"angle": "C7-C8-C3", "value_degrees": 107.4}